## Conformers, calculated (isolated molecules, atoms numbered as in the SMILES, hydrogens last, ±0.4 kJ/mol)

### COC[N@@]1C[C@@H]1[S@@](C)=O

| conformer | shape | energy above the lowest (kJ/mol) |
| --- | --- | --- |
| 1 | C1-O2-C3-N4 -73°; O2-C3-N4-C5 -154°; C5-C6-S7-C8 -127° | 0.00 |
| 2 | C1-O2-C3-N4 177°; O2-C3-N4-C5 -37°; C5-C6-S7-C8 -128° | 2.38 |
| 3 | C1-O2-C3-N4 -179°; O2-C3-N4-C5 -33°; C5-C6-S7-C8 93° | 3.81 |
| 4 | C1-O2-C3-N4 68°; O2-C3-N4-C5 87°; C5-C6-S7-C8 93° | 4.79 |
| 5 | C1-O2-C3-N4 -61°; O2-C3-N4-C5 -140°; C5-C6-S7-C8 100° | 5.40 |

### COC[N@@]1C[C@@H]1[S@](C)=O

| conformer | shape | energy above the lowest (kJ/mol) |
| --- | --- | --- |
| 1 | C1-O2-C3-N4 -72°; O2-C3-N4-C5 -154°; C5-C6-S7-C8 -147° | 0.00 |
| 2 | C1-O2-C3-N4 179°; O2-C3-N4-C5 -35°; C5-C6-S7-C8 -144° | 1.39 |
| 3 | C1-O2-C3-N4 67°; O2-C3-N4-C5 89°; C5-C6-S7-C8 -143° | 2.03 |
| 4 | C1-O2-C3-N4 -178°; O2-C3-N4-C5 -148°; C5-C6-S7-C8 -144° | 6.33 |

### COC[N@@]1C[C@H]1[S@@](C)=O

| conformer | shape | energy above the lowest (kJ/mol) |
| --- | --- | --- |
| 1 | C1-O2-C3-N4 -68°; O2-C3-N4-C5 -150°; C5-C6-S7-C8 160° | 0.00 |
| 2 | C1-O2-C3-N4 67°; O2-C3-N4-C5 99°; C5-C6-S7-C8 -96° | 1.99 |
| 3 | C1-O2-C3-N4 -68°; O2-C3-N4-C5 111°; C5-C6-S7-C8 -98° | 6.35 |
| 4 | C1-O2-C3-N4 -178°; O2-C3-N4-C5 -141°; C5-C6-S7-C8 168° | 6.71 |
| 5 | C1-O2-C3-N4 68°; O2-C3-N4-C5 91°; C5-C6-S7-C8 159° | 6.73 |

### COC[N@@]1C[C@H]1[S@](C)=O

| conformer | shape | energy above the lowest (kJ/mol) |
| --- | --- | --- |
| 1 | C1-O2-C3-N4 -68°; O2-C3-N4-C5 -163°; C5-C6-S7-C8 141° | 0.00 |
| 2 | C1-O2-C3-N4 -156°; O2-C3-N4-C5 -25°; C5-C6-S7-C8 -120° | 3.82 |
| 3 | C1-O2-C3-N4 69°; O2-C3-N4-C5 93°; C5-C6-S7-C8 -96° | 6.25 |
| 4 | C1-O2-C3-N4 68°; O2-C3-N4-C5 88°; C5-C6-S7-C8 143° | 7.56 |
| 5 | C1-O2-C3-N4 180°; O2-C3-N4-C5 -159°; C5-C6-S7-C8 144° | 8.39 |

### O=S(=O)(Nc1cnncn1)c1cccc2nncnc12

| conformer | shape | energy above the lowest (kJ/mol) |
| --- | --- | --- |
| 1 | O1-S2-N4-C5 -174°; S2-N4-C5-C6 -40°; O1-S2-C11-C12 -120° | 0.00 |
| 2 | O1-S2-N4-C5 50°; S2-N4-C5-C6 -40°; O1-S2-C11-C12 15° | 0.01 |
| 3 | O1-S2-N4-C5 29°; S2-N4-C5-C6 -24°; O1-S2-C11-C12 122° | 5.41 |
| 4 | O1-S2-N4-C5 169°; S2-N4-C5-C6 -172°; O1-S2-C11-C12 122° | 10.11 |

### CN(C)[C@@]1(NO)C[C@@H](N(O)Cc2cccnc2)SCCS1

| conformer | shape | energy above the lowest (kJ/mol) |
| --- | --- | --- |
| 1 | C1-N2-C4-N5 -175°; N2-C4-N5-O6 77°; C4-N5-O6-H29 -101°; C7-C8-N9-O10 73°; C8-N9-O10-H33 -128° | 0.00 |
| 2 | C1-N2-C4-N5 62°; N2-C4-N5-O6 54°; C4-N5-O6-H29 -37°; C7-C8-N9-O10 65°; C8-N9-O10-H33 66°; hydrogen bond O6-H···N2 2.13 Å | 17.46 |
| 3 | C1-N2-C4-N5 -170°; N2-C4-N5-O6 47°; C4-N5-O6-H29 -34°; C7-C8-N9-O10 -170°; C8-N9-O10-H33 -70°; hydrogen bond O6-H···N2 2.01 Å | 25.25 |
| 4 | C1-N2-C4-N5 45°; N2-C4-N5-O6 71°; C4-N5-O6-H29 -124°; C7-C8-N9-O10 -177°; C8-N9-O10-H33 124° | 28.99 |
| 5 | C1-N2-C4-N5 -171°; N2-C4-N5-O6 47°; C4-N5-O6-H29 -34°; C7-C8-N9-O10 -170°; C8-N9-O10-H33 -74°; hydrogen bond O6-H···N2 2.02 Å | 29.49 |